Conformers (computed, gas phase, atoms numbered as in the SMILES, hydrogens last, ±0.1 kcal/mol):

**FC(F)(F)O/C=C/C=C/[SiH3]**

conformer: shape | relative energy (kcal/mol)
1: F1-C2-O5-C6 60°; C2-O5-C6-C7 -180°; C6-C7-C8-C9 -180° | 0.00
2: F1-C2-O5-C6 -180°; C2-O5-C6-C7 0°; C6-C7-C8-C9 -180° | 1.16
3: F1-C2-O5-C6 -61°; C2-O5-C6-C7 -176°; C6-C7-C8-C9 32° | 2.90
4: F1-C2-O5-C6 58°; C2-O5-C6-C7 4°; C6-C7-C8-C9 36° | 4.18

**FC(F)(F)O/C=C/C=C\[SiH3]**

1: F1-C2-O5-C6 -61°; C2-O5-C6-C7 180°; C6-C7-C8-C9 -179° | 0.00
2: F1-C2-O5-C6 61°; C2-O5-C6-C7 0°; C6-C7-C8-C9 178° | 1.05
3: F1-C2-O5-C6 -61°; C2-O5-C6-C7 -180°; C6-C7-C8-C9 41° | 2.49
4: F1-C2-O5-C6 -64°; C2-O5-C6-C7 6°; C6-C7-C8-C9 43° | 3.82

**FC(F)(F)O/C=C\C=C/[SiH3]**

1: F1-C2-O5-C6 60°; C2-O5-C6-C7 -172°; C6-C7-C8-C9 179° | 0.00
2: F1-C2-O5-C6 60°; C2-O5-C6-C7 171°; C6-C7-C8-C9 -178° | 0.04
3: F1-C2-O5-C6 -179°; C2-O5-C6-C7 -177°; C6-C7-C8-C9 45° | 2.64
4: F1-C2-O5-C6 -179°; C2-O5-C6-C7 176°; C6-C7-C8-C9 45° | 2.64
5: F1-C2-O5-C6 -61°; C2-O5-C6-C7 0°; C6-C7-C8-C9 178° | 5.72

**FC(F)(F)O/C=C\C=C\[SiH3]**

1: F1-C2-O5-C6 60°; C2-O5-C6-C7 -180°; C6-C7-C8-C9 -180° | 0.00
2: F1-C2-O5-C6 -61°; C2-O5-C6-C7 176°; C6-C7-C8-C9 2° | 2.65
3: F1-C2-O5-C6 61°; C2-O5-C6-C7 0°; C6-C7-C8-C9 -180° | 5.33